Binding of pairs of molecules (calculated, gas phase, best geometry found, against the relaxed molecules far apart, machine-learned potential, ±0.004 eV):

pair: interaction energy (eV), closest contact
ClC(Cl)Cl (chloroform) with BrBr (bromine): -0.125, H···Br 3.04 Å